Reaction energies, computed (gas phase, 298.15 K, from a machine-learned potential, ±3 kJ/mol):

reaction	type	heat of reaction (kJ/mol)	Gibbs energy of reaction (kJ/mol)
COC(O)CC(=O)NCCO ⇌ O=CCC(=O)NCCO + CO (methanol)	reverse of the addition of methanol to the carbonyl group	65	6
O=CC(Cl)C(=O)NCCO + Cl (hydrogen chloride) ⇌ O=CCC(=O)NCCO + ClCl (chlorine)	reverse of the chlorination of a saturated carbon	102	99